## Computed electron affinities of radicals (isolated molecules, 298.15 K, from a machine-learned potential, ±0.4 kcal/mol)

| radical | anion | electron affinity (kcal/mol) |
| --- | --- | --- |
| CC1([N]O)CC1 | CC1([N-]O)CC1 | 8.8 |
| CC1(N[O])CC1 | CC1(N[O-])CC1 | 10.8 |
| COC(C)(C)C[NH] | COC(C)(C)C[NH-] | 19.5 |
| CC(C)([NH])C#N | CC(C)([NH-])C#N | 38.7 |
| FC(F)(F)CC=C[S] | FC(F)(F)CC=C[S-] | 59.5 |